# Reaction enthalpies from bond strengths, calculated (isolated molecules, 298.15 K, bond dissociation enthalpies in kcal/mol, from a machine-learned potential, ±0.6 kcal/mol)

CC(=O)C1CCN(S(C)(=O)=O)CC1 + Br → CS(=O)(=O)N1CCC(Br)CC1 + CC=O: ΔH 8.1 kcal/mol
  broken: C-C in CC(=O)C1CCN(S(C)(=O)=O)CC1 81.9, Br-H in Br 87.2
  formed: C-Br in CS(=O)(=O)N1CCC(Br)CC1 71.9, C-H in CC=O 89.1